Reaction energies, computed (isolated molecules, 298.15 K, from a machine-learned potential, ±3 kJ/mol):

reaction: type; heat of reaction (kJ/mol); Gibbs energy of reaction (kJ/mol)
O=C(OCCCO)OCCc1ccccc1 ⇌ C=CCOC(=O)OCCc1ccccc1 + water, O: reverse of the addition of water to the C=C bond; 47; -4
C=CCOC(=O)OCCc1ccc([N+](=O)[O-])cc1 + water, O ⇌ C=CCOC(=O)OCCc1ccccc1 + nitric acid, O[N+](=O)[O-]: reverse of the nitration of the aromatic ring with nitric acid; 128; 121
CC(Br)COC(=O)OCCc1ccccc1 ⇌ C=CCOC(=O)OCCc1ccccc1 + hydrogen bromide, Br: reverse of the addition of hydrogen bromide to the C=C bond; 83; 36
O=C(OCCc1ccccc1)OCC(Br)CBr ⇌ C=CCOC(=O)OCCc1ccccc1 + bromine, BrBr: reverse of the addition of bromine to the C=C bond; 119; 69
CCCOC(=O)OCCc1ccccc1 ⇌ C=CCOC(=O)OCCc1ccccc1 + hydrogen, [H][H]: reverse of the hydrogenation of the C=C bond; 133; 97
CC(O)COC(=O)OCCc1ccccc1 ⇌ C=CCOC(=O)OCCc1ccccc1 + water, O: reverse of the addition of water to the C=C bond; 59; 12
propene, C=CC + COC(=O)OCCc1ccccc1 ⇌ C=CCOC(=O)OCCc1ccccc1 + methane, C: reverse of the exchange of groups with methane; -15; -5
CC(Cl)COC(=O)OCCc1ccccc1 ⇌ C=CCOC(=O)OCCc1ccccc1 + hydrogen chloride, Cl: reverse of the addition of hydrogen chloride to the C=C bond; 75; 29
ammonia, N + NS(=O)(=O)c1occ(C(=O)O)c1NCO ⇌ NC(=O)c1coc(S(N)(=O)=O)c1NCO + water, O: reverse of the hydrolysis of the C(=O)-N bond; -7; -6
NC(=O)c1coc(S(N)(=O)=O)c1NC(O)Cl + hydrogen chloride, Cl ⇌ NC(=O)c1coc(S(N)(=O)=O)c1NCO + chlorine, ClCl: reverse of the chlorination of a saturated carbon; 127; 124
NC(=O)c1coc(S(N)(=O)=O)c1NC=O + hydrogen, [H][H] ⇌ NC(=O)c1coc(S(N)(=O)=O)c1NCO: reverse of the loss of hydrogen from the alcohol; -17; 19
Cc1coc(S(N)(=O)=O)c1NCO + formamide, NC=O ⇌ NC(=O)c1coc(S(N)(=O)=O)c1NCO + methane, C: reverse of the exchange of groups with methane; -34; -22
NC(=O)c1c(Cl)oc(S(N)(=O)=O)c1NCO + hydrogen chloride, Cl ⇌ NC(=O)c1coc(S(N)(=O)=O)c1NCO + chlorine, ClCl: reverse of the chlorination of the aromatic ring; 107; 103
NC(=O)c1c([N+](=O)[O-])oc(S(N)(=O)=O)c1NCO + water, O ⇌ NC(=O)c1coc(S(N)(=O)=O)c1NCO + nitric acid, O[N+](=O)[O-]: reverse of the nitration of the aromatic ring with nitric acid; 93; 83
CS(=O)CC(=S)Oc1ccccc1 + water, O ⇌ CSCC(=S)Oc1ccccc1 + hydrogen peroxide, OO: reverse of the oxidation of the sulfur atom with hydrogen peroxide; 215; 207
CSCC(=S)Oc1cccc(Cl)c1 + hydrogen chloride, Cl ⇌ CSCC(=S)Oc1ccccc1 + chlorine, ClCl: reverse of the chlorination of the aromatic ring; 121; 117
CSCC(=S)Oc1ccc([N+](=O)[O-])cc1 + water, O ⇌ CSCC(=S)Oc1ccccc1 + nitric acid, O[N+](=O)[O-]: reverse of the nitration of the aromatic ring with nitric acid; 125; 118
CSC(Cl)C(=S)Oc1ccccc1 + hydrogen chloride, Cl ⇌ CSCC(=S)Oc1ccccc1 + chlorine, ClCl: reverse of the chlorination of a saturated carbon; 106; 102
CCSC + S=COc1ccccc1 ⇌ CSCC(=S)Oc1ccccc1 + methane, C: reverse of the exchange of groups with methane; -38; -27
CSCC(=S)Oc1ccc(Cl)cc1 + hydrogen chloride, Cl ⇌ CSCC(=S)Oc1ccccc1 + chlorine, ClCl: reverse of the chlorination of the aromatic ring; 120; 118
CC(=S)Oc1ccccc1 + dimethyl sulfide, CSC ⇌ CSCC(=S)Oc1ccccc1 + methane, C: reverse of the exchange of groups with methane; -13; -2
CSCC(=S)Oc1cccc([N+](=O)[O-])c1 + water, O ⇌ CSCC(=S)Oc1ccccc1 + nitric acid, O[N+](=O)[O-]: reverse of the nitration of the aromatic ring with nitric acid; 123; 116
BrCC(Br)N1CCNC1 ⇌ C=CN1CCNC1 + bromine, BrBr: reverse of the addition of bromine to the C=C bond; 131; 84
C1=CCC(N2CCNC2)CC1 ⇌ C=CN1CCNC1 + 1,3-butadiene, C=CC=C: reverse of the Diels-Alder reaction with 1,3-butadiene; 146; 84
BrCCN1CCNC1 ⇌ C=CN1CCNC1 + hydrogen bromide, Br: reverse of the addition of hydrogen bromide to the C=C bond; 47; 4
ClCCN1CCNC1 ⇌ C=CN1CCNC1 + hydrogen chloride, Cl: reverse of the addition of hydrogen chloride to the C=C bond; 37; -5
CCN1CCNC1 ⇌ C=CN1CCNC1 + hydrogen, [H][H]: reverse of the hydrogenation of the C=C bond; 105; 68
C=CN1CCNC1Cl + hydrogen chloride, Cl ⇌ C=CN1CCNC1 + chlorine, ClCl: reverse of the chlorination of a saturated carbon; 147; 145
CC(Br)N1CCNC1 ⇌ C=CN1CCNC1 + hydrogen bromide, Br: reverse of the addition of hydrogen bromide to the C=C bond; 90; 45
CC(Cl)N1CCNC1 ⇌ C=CN1CCNC1 + hydrogen chloride, Cl: reverse of the addition of hydrogen chloride to the C=C bond; 73; 28